Calculated positions (Å), relaxed molecules. Atoms in the order of the SMILES, hydrogens last

C=C(C)[C@H](C=O)/C=C\Cl:

atom x y z
C1 -1.263 1.257 -1.199
C2 -0.600 0.719 -0.175
C3 -0.256 1.484 1.067
C4 -0.185 -0.744 -0.207
C5 -1.132 -1.485 0.718
O6 -0.819 -1.989 1.767
C7 1.246 -0.962 0.170
C8 2.270 -0.890 -0.673
Cl9 2.087 -0.520 -2.352
H10 -1.586 2.289 -1.170
H11 -1.483 0.687 -2.091
H12 -0.680 2.485 1.034
H13 -0.629 0.977 1.959
H14 0.826 1.569 1.177
H15 -0.369 -1.114 -1.219
H16 -2.181 -1.496 0.372
H17 1.461 -1.207 1.202
H18 3.294 -1.060 -0.382

Bonds of each atom but hydrogen, with their lengths:
C1: C2 1.333, H10 1.082, H11 1.081
C2: C1 1.333, C3 1.499, C4 1.521
C3: C2 1.499, H12 1.088, H13 1.092, H14 1.091
C4: C2 1.521, C5 1.517, C7 1.496, H15 1.093
C5: C4 1.517, O6 1.205, H16 1.105
O6: C5 1.205
C7: C4 1.496, C8 1.328, H17 1.082
C8: C7 1.328, Cl9 1.729, H18 1.078
Cl9: C8 1.729

Double bonds: C1=C2, C5=O6, C7=C8

C4 [C@H]: H15, C5, C7 anticlockwise seen from C2
C7=C8 Z: C4 and Cl9 on the same side

C=CN(CN)C(=O)O:

atom x y z
C1 -0.550 -2.119 0.204
C2 -0.854 -0.963 -0.392
N3 -0.025 0.162 -0.438
C4 1.302 0.128 0.181
N5 1.340 0.380 1.597
C6 -0.471 1.381 -0.863
O7 0.167 2.407 -0.787
O8 -1.714 1.333 -1.389
H9 -1.263 -2.926 0.159
H10 0.378 -2.299 0.725
H11 -1.801 -0.831 -0.888
H12 1.719 -0.853 -0.029
H13 1.903 0.878 -0.322
H14 0.726 -0.246 2.100
H15 1.049 1.328 1.789
H16 -1.905 2.241 -1.648

Bonds of each atom but hydrogen, with their lengths:
C1: C2 1.336, H9 1.078, H10 1.079
C2: C1 1.336, N3 1.398, H11 1.077
N3: C2 1.398, C4 1.465, C6 1.366
C4: N3 1.465, N5 1.439, H12 1.086, H13 1.085
N5: C4 1.439, H14 1.011, H15 1.010
C6: N3 1.366, O7 1.211, O8 1.351
O7: C6 1.211
O8: C6 1.351, H16 0.963

Double bonds: C1=C2, C6=O7

Cl[C@H](Cc1ccccc1)C1CC1:

atom x y z
Cl1 -3.070 -1.792 -1.014
C2 -1.558 -1.035 -0.381
C3 -1.541 0.431 -0.809
C4 -0.407 1.177 -0.159
C5 -0.521 1.607 1.164
C6 0.539 2.245 1.799
C7 1.730 2.464 1.115
C8 1.851 2.048 -0.206
C9 0.789 1.409 -0.836
C10 -0.378 -1.821 -0.853
C11 0.848 -1.875 0.017
C12 -0.017 -3.091 -0.144
H13 -1.637 -1.105 0.704
H14 -1.457 0.475 -1.896
H15 -2.494 0.882 -0.534
H16 -1.448 1.443 1.698
H17 0.434 2.572 2.823
H18 2.555 2.959 1.607
H19 2.772 2.221 -0.745
H20 0.889 1.081 -1.863
H21 -0.222 -1.797 -1.925
H22 0.815 -1.345 0.958
H23 1.810 -1.860 -0.474
H24 -0.641 -3.379 0.690
H25 0.356 -3.912 -0.736

Bonds of each atom but hydrogen, with their lengths:
Cl1: C2 1.806
C2: Cl1 1.806, C3 1.527, C10 1.494, H13 1.090
C3: C2 1.527, C4 1.505, H14 1.091, H15 1.090
C4: C3 1.505, C5 1.396, C9 1.394
C5: C4 1.396, C6 1.391, H16 1.082
C6: C5 1.391, C7 1.391, H17 1.080
C7: C6 1.391, C8 1.390, H18 1.081
C8: C7 1.390, C9 1.390, H19 1.081
C9: C4 1.394, C8 1.390, H20 1.083
C10: C2 1.494, C11 1.504, C12 1.499, H21 1.084
C11: C10 1.504, C12 1.501, H22 1.080, H23 1.080
C12: C10 1.499, C11 1.501, H24 1.081, H25 1.079

Aromatic bonds: C4:C5, C4:C9, C5:C6, C6:C7, C7:C8, C8:C9

C2 [C@H]: H13, C3, C10 anticlockwise seen from Cl1